Electron affinities of radicals, computed (gas phase, 298.15 K, ±0.02 eV)

| radical | anion | electron affinity (eV) |
| --- | --- | --- |
| CN(C)C([O])(O)CCl | CN(C)C([O-])(O)CCl | 2.796 |
| O=C([C]1CC1)c1ccco1 | O=C(c1ccco1)[C-]1CC1 | 1.920 |
| [O]c1cc(C=O)no1 | O=Cc1cc([O-])on1 | 3.206 |
| O=C(c1ccccc1)N(C(=O)n1cccn1)C1=NC=C[N]1 | O=C(c1ccccc1)N(C(=O)n1cccn1)c1ncc[n-]1 | 3.062 |
| [CH2]S(=O)(=O)c1cccc2cc(OC)[nH]c12 | [CH2-]S(=O)(=O)c1cccc2cc(OC)[nH]c12 | 2.424 |
| COC1=Cc2cccc(S(C)(=O)=O)c2[N]1 | COc1cc2cccc(S(C)(=O)=O)c2[n-]1 | 2.911 |
| CC(C)(C)N1CCC([O])CC1=O | CC(C)(C)N1CCC([O-])CC1=O | 2.396 |
| CC(C)(C)N1CCC(O)[CH]C1=O | CC(C)(C)N1CCC(O)[CH-]C1=O | 1.842 |
| [NH]c1nc(F)co1 | [NH-]c1nc(F)co1 | 2.185 |
| COc1cc([S])n[nH]1 | COc1cc([S-])n[nH]1 | 2.126 |
| COC1=CC(S)=N[N]1 | COc1cc(S)n[n-]1 | 2.610 |